Conformers of N[C@H]1[C@@H](/C=N/O)[C@@H](S(N)(=O)=O)SC[C@H]1O, calculated (isolated molecules, atoms numbered as in the SMILES, hydrogens last, machine-learned potential, ±0.4 kJ/mol):

conformer: shape, ΔE (kJ/mol)
1: H16-N1-C2-C3 77°; C2-C3-C4-N5 -119°; C4-N5-O6-H21 180°; C3-C7-S8-N9 -173°; C7-S8-N9-H23 -61°; N1 on C2 axial; C4 on C3 equatorial; S8 on C7 axial; O15 on C14 equatorial; hydrogen bond N1-H···O11 2.03 Å; hydrogen bond O15-H···N1 2.10 Å, 0.0
2: H16-N1-C2-C3 70°; C2-C3-C4-N5 -8°; C4-N5-O6-H21 -179°; C3-C7-S8-N9 -168°; C7-S8-N9-H23 133°; N1 on C2 axial; C4 on C3 equatorial; S8 on C7 axial; O15 on C14 equatorial; hydrogen bond N1-H···O11 2.05 Å; hydrogen bond O15-H···N1 2.08 Å, 0.1
3: H16-N1-C2-C3 -74°; C2-C3-C4-N5 -125°; C4-N5-O6-H21 -179°; C3-C7-S8-N9 -170°; C7-S8-N9-H23 -62°; N1 on C2 axial; C4 on C3 equatorial; S8 on C7 axial; O15 on C14 equatorial; hydrogen bond N1-H···O11 2.07 Å, 13.7
4: H16-N1-C2-C3 176°; C2-C3-C4-N5 -124°; C4-N5-O6-H21 -180°; C3-C7-S8-N9 -168°; C7-S8-N9-H23 -101°; N1 on C2 axial; C4 on C3 equatorial; S8 on C7 axial; O15 on C14 equatorial; hydrogen bond N1-H···O10 2.06 Å, 17.1
5: H16-N1-C2-C3 -81°; C2-C3-C4-N5 31°; C4-N5-O6-H21 -179°; C3-C7-S8-N9 -163°; C7-S8-N9-H23 126°; N1 on C2 equatorial; C4 on C3 axial; S8 on C7 equatorial; O15 on C14 axial; hydrogen bond O15-H···N5 1.86 Å, 17.3